# Electron affinities of radicals (computed, isolated molecules, 298.15 K, ±0.6 kcal/mol)

radical	anion	electron affinity (kcal/mol)
CN(C)C1CC(C[NH])CCC1=O	CN(C)C1CC(C[NH-])CCC1=O	24.0
CN(C)[C]1CC(CN)CCC1=O	CN(C)[C-]1CC(CN)CCC1=O	31.5
CN(C)[C]1CC(C(=O)O)CCC1=O	CN(C)[C-]1CC(C(=O)O)CCC1=O	33.8
CCC1C[CH]C(=O)CC1	CCC1C[CH-]C(=O)CC1	36.5
CN(C)[C]1CC(C(F)(F)F)CCC1=O	CN(C)[C-]1CC(C(F)(F)F)CCC1=O	36.8
CN(C)C1CC(CN)C[CH]C1=O	CN(C)C1CC(CN)C[CH-]C1=O	43.0
CN(C)C1C[C](C(=O)O)CCC1=O	CN(C)C1C[C-](C(=O)O)CCC1=O	43.6
CN(C)C1CC(C(=O)O)C[CH]C1=O	CN(C)C1CC(C(=O)O)C[CH-]C1=O	46.0
CN(C)C1CC(C(F)(F)F)C[CH]C1=O	CN(C)C1CC(C(F)(F)F)C[CH-]C1=O	49.3
CN(C)C1CC(C([O])=O)CCC1=O	CN(C)C1CC(C(=O)[O-])CCC1=O	88.1